**Conformers, calculated (isolated molecules, atoms numbered as in the SMILES, hydrogens last, from a machine-learned potential, ±0.004 eV)**

NC/C=C/C=C/C=C/Br

| conformer | shape | relative energy (eV) |
| --- | --- | --- |
| 1 | H10-N1-C2-C3 -66°; N1-C2-C3-C4 124°; C3-C4-C5-C6 180°; C5-C6-C7-C8 -180° | 0.000 |
| 2 | H10-N1-C2-C3 -59°; N1-C2-C3-C4 0°; C3-C4-C5-C6 -180°; C5-C6-C7-C8 -180° | 0.004 |
| 3 | H10-N1-C2-C3 68°; N1-C2-C3-C4 6°; C3-C4-C5-C6 -180°; C5-C6-C7-C8 180° | 0.008 |
| 4 | H10-N1-C2-C3 67°; N1-C2-C3-C4 -125°; C3-C4-C5-C6 27°; C5-C6-C7-C8 180° | 0.131 |
| 5 | H10-N1-C2-C3 66°; N1-C2-C3-C4 -126°; C3-C4-C5-C6 178°; C5-C6-C7-C8 -33° | 0.134 |

NC/C=C/C=C/C=C\Br

| conformer | shape | relative energy (eV) |
| --- | --- | --- |
| 1 | H10-N1-C2-C3 67°; N1-C2-C3-C4 -124°; C3-C4-C5-C6 -180°; C5-C6-C7-C8 -180° | 0.000 |
| 2 | H10-N1-C2-C3 -59°; N1-C2-C3-C4 0°; C3-C4-C5-C6 -180°; C5-C6-C7-C8 -180° | 0.003 |
| 3 | H10-N1-C2-C3 -53°; N1-C2-C3-C4 117°; C3-C4-C5-C6 -180°; C5-C6-C7-C8 -180° | 0.005 |
| 4 | H10-N1-C2-C3 -64°; N1-C2-C3-C4 -116°; C3-C4-C5-C6 -27°; C5-C6-C7-C8 -180° | 0.136 |
| 5 | H10-N1-C2-C3 -64°; N1-C2-C3-C4 -118°; C3-C4-C5-C6 27°; C5-C6-C7-C8 179° | 0.136 |